Calculated isomers (isolated molecules, 298.15 K, ±1 kJ/mol)

C6H11NO:

isomer: relative enthalpy (kJ/mol)
C=CC/C(CC)=N\O: 0
C=CC/C(CC)=N/O: 0

C6H9NS:

CSC/C=C\CC#N: 6
CSC/C=C/CC#N: 0

C11H12O3:

CO/C=C/C(=O)OCc1ccccc1: 0
CO/C=C\C(=O)OCc1ccccc1: 23

C4H7BrN2:

NC/C=C\C=N\Br: 9
NC/C=C/C=N/Br: 0
NC/C=C/C=N\Br: 2
NC/C=C\C=N/Br: 13

C11H13NO:

NC(=O)C/C=C\Cc1ccccc1: 3
NC(=O)C/C=C/Cc1ccccc1: 0

C14H23N5:

Cc1ccnc(/N=N/[C@@H]2CCCNCC[C@@H]2CN)c1: 8
Cc1ccnc(/N=N/[C@@H]2CCCNCC[C@H]2CN)c1: 0

C17H26O2S2:

C#C[C@@]12C[C@@]3(C(C)C)CC[C@@](C)(CO)O[C@H]3C[C@@H]1CSS2: 0
C#C[C@@]12C[C@@]3(C(C)C)CC[C@@](C)(CO)O[C@@H]3C[C@@H]1CSS2: 23
C#C[C@@]12C[C@@]3(C(C)C)CC[C@](C)(CO)O[C@H]3C[C@@H]1CSS2: 4
C#C[C@@]12C[C@]3(C(C)C)CC[C@@](C)(CO)O[C@@H]3C[C@H]1CSS2: 4

C11H10F2O:

C=CO[C@@H](F)/C=C\c1ccc(F)cc1: 7
C=CO[C@@H](F)/C=C/c1ccc(F)cc1: 0